Calculated conformers of C=C/C(CC(C)(C)C)=N\O (gas phase, atoms numbered as in the SMILES, hydrogens last, ±0.004 eV)

| conformer | shape | ΔE (eV) |
| --- | --- | --- |
| 1 | C1-C2-C3-C4 -7°; C2-C3-C4-C5 -92°; C3-C4-C5-C6 59°; C3-N9-O10-H25 -179° | 0.000 |
| 2 | C1-C2-C3-C4 0°; C2-C3-C4-C5 -180°; C3-C4-C5-C6 180°; C3-N9-O10-H25 180° | 0.057 |
| 3 | C1-C2-C3-C4 -169°; C2-C3-C4-C5 83°; C3-C4-C5-C6 -62°; C3-N9-O10-H25 177° | 0.088 |